Calculated geometry of C(=N/C1CCCC1)/c1cccc2ccccc12, C16H17N (isolated molecules, Å, at the energy minimum):

Rotational constants (GHz): 1.046, 0.262, 0.226

34
C16H17N
H 0.3512 -4.5052 0.6304
N 0.8418 -1.5759 0.0523
C 0.9314 -0.6580 -0.8256
H -3.2163 0.9735 -2.1404
H 0.5928 -3.7256 3.4110
H 1.8209 -0.6825 -1.4547
C -0.2780 -1.5996 0.9821
C -0.0225 0.4465 -1.1158
C -1.7889 2.5191 -1.8057
H 3.1571 3.6884 -0.3003
H -2.4645 3.3213 -2.0714
H 1.7216 -3.4027 2.1052
H -0.8769 -4.7499 1.8582
H -0.7107 4.9737 -1.6218
C 2.1521 3.4458 -0.6154
H 2.4305 1.3505 -0.3689
C -1.0845 -2.8805 0.7526
C -0.0189 4.1847 -1.3577
C 1.7473 2.1362 -0.6604
H -0.8970 -0.7022 0.9196
H -1.6527 -0.8521 -1.5386
H -2.0401 -2.7772 1.2695
H 1.5901 5.5106 -0.9237
C -1.3170 0.1754 -1.4946
C -0.2415 -4.0000 1.3896
C 0.6838 -3.3001 2.4132
C 1.2610 4.4821 -0.9684
C 0.2783 -1.8206 2.3890
C -0.4655 2.8414 -1.4167
C -2.2059 1.2147 -1.8420
C 0.4317 1.7974 -1.0687
H -1.2919 -3.0548 -0.3027
H -0.5218 -1.6277 3.1063
H 1.1031 -1.1465 2.6148